# Conformers, computed (gas phase, atoms numbered as in the SMILES, hydrogens last, ±0.1 kcal/mol)

## CC(=O)C/C=C\C=C/c1ccc(Cl)cc1

conformer: shape | ΔE (kcal/mol)
- 1: C1-C2-C4-C5 -164°; C2-C4-C5-C6 121°; C5-C6-C7-C8 -53°; C7-C8-C9-C10 -26° | 0.00
- 2: C1-C2-C4-C5 70°; C2-C4-C5-C6 82°; C5-C6-C7-C8 173°; C7-C8-C9-C10 -40° | 0.17
- 3: C1-C2-C4-C5 -67°; C2-C4-C5-C6 -82°; C5-C6-C7-C8 -170°; C7-C8-C9-C10 -144° | 0.21
- 4: C1-C2-C4-C5 -81°; C2-C4-C5-C6 107°; C5-C6-C7-C8 176°; C7-C8-C9-C10 -40° | 0.21
- 5: C1-C2-C4-C5 70°; C2-C4-C5-C6 74°; C5-C6-C7-C8 -175°; C7-C8-C9-C10 -142° | 0.38

## CC(=O)C/C=C\C=C\c1ccc(Cl)cc1

- 1: C1-C2-C4-C5 71°; C2-C4-C5-C6 72°; C5-C6-C7-C8 -179°; C7-C8-C9-C10 167° | 0.00
- 2: C1-C2-C4-C5 69°; C2-C4-C5-C6 73°; C5-C6-C7-C8 -180°; C7-C8-C9-C10 170° | 0.01
- 3: C1-C2-C4-C5 -80°; C2-C4-C5-C6 104°; C5-C6-C7-C8 -178°; C7-C8-C9-C10 -178° | 0.52
- 4: C1-C2-C4-C5 -83°; C2-C4-C5-C6 101°; C5-C6-C7-C8 -177°; C7-C8-C9-C10 8° | 0.53
- 5: C1-C2-C4-C5 168°; C2-C4-C5-C6 -146°; C5-C6-C7-C8 180°; C7-C8-C9-C10 -174° | 0.99

## C#CC[C@H]1C[C@@H]1O

- 1: C2-C3-C4-C5 -35°; C5-C6-O7-H15 76° | 0.00
- 2: C2-C3-C4-C5 -153°; C5-C6-O7-H15 -145° | 0.10
- 3: C2-C3-C4-C5 83°; C5-C6-O7-H15 73° | 0.51
- 4: C2-C3-C4-C5 -154°; C5-C6-O7-H15 76° | 0.67
- 5: C2-C3-C4-C5 83°; C5-C6-O7-H15 -146° | 0.69

## NN[C@]1(Br)CCN[C@H]2[C@H](CCO)SC[C@H]21

- 1: H16-N1-N2-C3 74°; N1-N2-C3-Br4 -65°; C8-C9-C10-C11 -52°; C9-C10-C11-O12 78°; C10-C11-O12-H30 -105°; N2 on C3 axial; Br4 on C3 equatorial; C9 on C8 equatorial; C14 on C15 axial | 0.00
- 2: H16-N1-N2-C3 -39°; N1-N2-C3-Br4 59°; C8-C9-C10-C11 177°; C9-C10-C11-O12 -175°; C10-C11-O12-H30 -66° | 7.09
- 3: H16-N1-N2-C3 -76°; N1-N2-C3-Br4 77°; C8-C9-C10-C11 55°; C9-C10-C11-O12 -79°; C10-C11-O12-H30 -75°; N2 on C3 axial; Br4 on C3 equatorial; C9 on C8 equatorial; C14 on C15 axial | 7.27

## NN[C@]1(Br)CCN[C@H]2[C@@H]1CS[C@H]2CCO

- 1: H16-N1-N2-C3 81°; N1-N2-C3-Br4 59°; S11-C12-C13-C14 175°; C12-C13-C14-O15 -78°; C13-C14-O15-H33 15°; N2 on C3 equatorial; Br4 on C3 axial; C12 on C8 equatorial; C10 on C9 axial; hydrogen bond O15-H···N7 1.92 Å | 0.00
- 2: H16-N1-N2-C3 80°; N1-N2-C3-Br4 59°; S11-C12-C13-C14 -172°; C12-C13-C14-O15 -72°; C13-C14-O15-H33 179°; N2 on C3 equatorial; Br4 on C3 axial; C12 on C8 equatorial; C10 on C9 axial; hydrogen bond N7-H···O15 2.21 Å | 1.87
- 3: H16-N1-N2-C3 80°; N1-N2-C3-Br4 59°; S11-C12-C13-C14 -59°; C12-C13-C14-O15 -58°; C13-C14-O15-H33 83°; N2 on C3 equatorial; Br4 on C3 axial; C12 on C8 equatorial; C10 on C9 axial | 3.07
- 4: H16-N1-N2-C3 -81°; N1-N2-C3-Br4 64°; S11-C12-C13-C14 180°; C12-C13-C14-O15 58°; C13-C14-O15-H33 67°; N2 on C3 equatorial; Br4 on C3 axial; C12 on C8 equatorial; C10 on C9 axial | 3.11
- 5: H16-N1-N2-C3 80°; N1-N2-C3-Br4 59°; S11-C12-C13-C14 -64°; C12-C13-C14-O15 -178°; C13-C14-O15-H33 -177°; N2 on C3 equatorial; Br4 on C3 axial; C12 on C8 equatorial; C10 on C9 axial | 3.31

## NC/C=C/C=C=O

- 1: H8-N1-C2-C3 -176°; N1-C2-C3-C4 -123°; C3-C4-C5-C6 179° | 0.00
- 2: H8-N1-C2-C3 64°; N1-C2-C3-C4 116°; C3-C4-C5-C6 180° | 0.13
- 3: H8-N1-C2-C3 -70°; N1-C2-C3-C4 -8°; C3-C4-C5-C6 -179° | 0.35
- 4: H8-N1-C2-C3 -59°; N1-C2-C3-C4 0°; C3-C4-C5-C6 180° | 0.37
- 5: H8-N1-C2-C3 -177°; N1-C2-C3-C4 -123°; C3-C4-C5-C6 1° | 1.53